# Computed conformers (gas phase, atoms numbered as in the SMILES, hydrogens last, ±0.1 kcal/mol)

## CCC(C)(C)[C@H]1C[C@H]([P@](C)CNC(C)=O)CN1

conformer: shape | relative energy (kcal/mol)
1: C1-C2-C3-C4 61°; C2-C3-C6-C7 -57°; C7-C8-P9-C10 177°; C8-P9-C11-N12 -81°; P9-C11-N12-C13 110° | 0.00
2: C1-C2-C3-C4 169°; C2-C3-C6-C7 -52°; C7-C8-P9-C10 177°; C8-P9-C11-N12 51°; P9-C11-N12-C13 -103° | 0.25
3: C1-C2-C3-C4 -55°; C2-C3-C6-C7 -180°; C7-C8-P9-C10 173°; C8-P9-C11-N12 175°; P9-C11-N12-C13 -104° | 1.28
4: C1-C2-C3-C4 -63°; C2-C3-C6-C7 -66°; C7-C8-P9-C10 63°; C8-P9-C11-N12 -90°; P9-C11-N12-C13 144° | 1.99
5: C1-C2-C3-C4 -51°; C2-C3-C6-C7 -59°; C7-C8-P9-C10 54°; C8-P9-C11-N12 177°; P9-C11-N12-C13 -107° | 2.63

## CCC(C)(C)[C@H]1C[C@H]([P@@](C)CNC(C)=O)CN1

1: C1-C2-C3-C4 67°; C2-C3-C6-C7 -176°; C7-C8-P9-C10 74°; C8-P9-C11-N12 -51°; P9-C11-N12-C13 -100° | 0.00
2: C1-C2-C3-C4 53°; C2-C3-C6-C7 170°; C7-C8-P9-C10 71°; C8-P9-C11-N12 80°; P9-C11-N12-C13 -114° | 0.48
3: C1-C2-C3-C4 180°; C2-C3-C6-C7 54°; C7-C8-P9-C10 68°; C8-P9-C11-N12 -176°; P9-C11-N12-C13 105° | 0.65
4: C1-C2-C3-C4 -63°; C2-C3-C6-C7 51°; C7-C8-P9-C10 75°; C8-P9-C11-N12 -175°; P9-C11-N12-C13 104° | 0.86
5: C1-C2-C3-C4 -63°; C2-C3-C6-C7 57°; C7-C8-P9-C10 77°; C8-P9-C11-N12 92°; P9-C11-N12-C13 -120° | 0.98

## CCC(C)(C)[C@H]1C[C@@H]([P@@](C)CNC(C)=O)CN1

1: C1-C2-C3-C4 -62°; C2-C3-C6-C7 56°; C7-C8-P9-C10 -33°; C8-P9-C11-N12 -56°; P9-C11-N12-C13 -102° | 0.00
2: C1-C2-C3-C4 -177°; C2-C3-C6-C7 -178°; C7-C8-P9-C10 -177°; C8-P9-C11-N12 -54°; P9-C11-N12-C13 101° | 0.41
3: C1-C2-C3-C4 49°; C2-C3-C6-C7 -70°; C7-C8-P9-C10 -169°; C8-P9-C11-N12 83°; P9-C11-N12-C13 -114° | 1.43
4: C1-C2-C3-C4 59°; C2-C3-C6-C7 -51°; C7-C8-P9-C10 77°; C8-P9-C11-N12 73°; P9-C11-N12-C13 -99° | 2.12
5: C1-C2-C3-C4 67°; C2-C3-C6-C7 179°; C7-C8-P9-C10 -169°; C8-P9-C11-N12 177°; P9-C11-N12-C13 -96° | 2.35

## CS[C@H]1C[C@H](C(C)=O)CCC1=O

1: C1-S2-C3-C4 171°; C4-C5-C6-C7 155° | 0.00
2: C1-S2-C3-C4 82°; C4-C5-C6-C7 86° | 2.65
3: C1-S2-C3-C4 170°; C4-C5-C6-C7 154° | 2.73
4: C1-S2-C3-C4 -65°; C4-C5-C6-C7 -180° | 3.04
5: C1-S2-C3-C4 -61°; C4-C5-C6-C7 78° | 3.28